Calculated conformers (isolated molecules, atoms numbered as in the SMILES, hydrogens last, machine-learned potential, ±0.4 kJ/mol)

C[Si](C)(C)[C@@H](CO)CCc1ccccc1:

| conformer | shape | energy above the lowest (kJ/mol) |
| --- | --- | --- |
| 1 | C1-Si2-C5-C6 157°; Si2-C5-C6-O7 60°; C5-C6-O7-H28 177°; Si2-C5-C8-C9 170°; C5-C8-C9-C10 -177° | 0.0 |
| 2 | C1-Si2-C5-C6 -71°; Si2-C5-C6-O7 -173°; C5-C6-O7-H28 178°; Si2-C5-C8-C9 152°; C5-C8-C9-C10 -59° | 0.8 |
| 3 | C1-Si2-C5-C6 -62°; Si2-C5-C6-O7 -167°; C5-C6-O7-H28 49°; Si2-C5-C8-C9 168°; C5-C8-C9-C10 -56° | 1.0 |
| 4 | C1-Si2-C5-C6 149°; Si2-C5-C6-O7 59°; C5-C6-O7-H28 175°; Si2-C5-C8-C9 62°; C5-C8-C9-C10 175° | 1.0 |
| 5 | C1-Si2-C5-C6 72°; Si2-C5-C6-O7 -175°; C5-C6-O7-H28 -83°; Si2-C5-C8-C9 -66°; C5-C8-C9-C10 -76° | 2.4 |

O=S(=O)(CB(O)O)c1cccc(SCCl)c1:

| conformer | shape | energy above the lowest (kJ/mol) |
| --- | --- | --- |
| 1 | O1-S2-C4-B5 46°; S2-C4-B5-O6 142°; C4-B5-O6-H19 -179°; C4-B5-O7-H20 6°; O1-S2-C8-C9 157°; hydrogen bond O7-H···O1 1.98 Å | 0.0 |
| 2 | O1-S2-C4-B5 -55°; S2-C4-B5-O6 34°; C4-B5-O6-H19 -4°; C4-B5-O7-H20 -178°; O1-S2-C8-C9 149°; hydrogen bond O6-H···O1 1.98 Å | 1.9 |
| 3 | O1-S2-C4-B5 54°; S2-C4-B5-O6 148°; C4-B5-O6-H19 177°; C4-B5-O7-H20 5°; O1-S2-C8-C9 24°; hydrogen bond O7-H···O1 1.98 Å | 3.4 |
| 4 | O1-S2-C4-B5 76°; S2-C4-B5-O6 34°; C4-B5-O6-H19 -5°; C4-B5-O7-H20 -178°; O1-S2-C8-C9 22°; hydrogen bond O6-H···O3 1.98 Å | 3.6 |
| 5 | O1-S2-C4-B5 75°; S2-C4-B5-O6 35°; C4-B5-O6-H19 -4°; C4-B5-O7-H20 -178°; O1-S2-C8-C9 24°; hydrogen bond O6-H···O3 1.98 Å | 4.4 |

CC(=O)C[C@@H]1CC[C@@H]1CC#N:

| conformer | shape | energy above the lowest (kJ/mol) |
| --- | --- | --- |
| 1 | C1-C2-C4-C5 170°; C2-C4-C5-C6 174°; C7-C8-C9-C10 -46° | 0.0 |
| 2 | C1-C2-C4-C5 166°; C2-C4-C5-C6 49°; C7-C8-C9-C10 -169° | 3.6 |
| 3 | C1-C2-C4-C5 169°; C2-C4-C5-C6 174°; C7-C8-C9-C10 69° | 3.7 |
| 4 | C1-C2-C4-C5 -178°; C2-C4-C5-C6 -76°; C7-C8-C9-C10 -170° | 4.7 |
| 5 | C1-C2-C4-C5 91°; C2-C4-C5-C6 176°; C7-C8-C9-C10 70° | 5.0 |